Computed geometry (isolated molecules, Å, at the energy minimum)

27
C12H9BrN2O2S
C -2.15 4.12 0.73
H -3.22 4.16 0.56
N 3.72 1.10 -0.75
H 0.77 -3.76 1.74
C -1.16 -3.18 -0.99
C -0.47 2.55 0.48
C -0.74 -1.13 0.22
C 1.79 -0.14 -1.06
H -1.92 4.30 1.77
C 1.29 0.91 -0.31
C 3.17 0.03 -1.28
C -0.09 1.12 0.15
H -1.62 -3.70 -1.82
O 0.36 3.36 0.83
S 2.59 1.98 0.03
C -0.39 -3.89 -0.07
H 1.20 -0.96 -1.42
Br 0.81 -0.98 2.62
H 3.79 -0.66 -1.85
C 0.18 -3.23 1.01
H -0.25 -4.96 -0.18
H -1.95 -1.25 -1.54
C -1.34 -1.82 -0.84
H -1.63 4.84 0.11
O -1.76 2.78 0.37
C 0.01 -1.85 1.15
N -0.99 0.24 0.35

Structure: COC(=O)/C(=N/c1ccccc1Br)c1ccns1